# Calculated conformers (isolated molecules, atoms numbered as in the SMILES, hydrogens last, ±0.4 kJ/mol)

## C[Si](C)(C)[C@@](N)(O)C[C@H]1CO1

conformer	shape	relative energy (kJ/mol)
1	C1-Si2-C5-N6 -161°; Si2-C5-N6-H21 61°; Si2-C5-O7-H23 86°; Si2-C5-C8-C9 -55°; C5-C8-C9-C10 -127°; hydrogen bond O7-H···O11 2.00 Å	0.0
2	C1-Si2-C5-N6 171°; Si2-C5-N6-H21 50°; Si2-C5-O7-H23 -57°; Si2-C5-C8-C9 60°; C5-C8-C9-C10 -157°	2.6
3	C1-Si2-C5-N6 -169°; Si2-C5-N6-H21 66°; Si2-C5-O7-H23 -164°; Si2-C5-C8-C9 -165°; C5-C8-C9-C10 -134°; hydrogen bond N6-H···O11 2.19 Å	3.7
4	C1-Si2-C5-N6 174°; Si2-C5-N6-H21 58°; Si2-C5-O7-H23 171°; Si2-C5-C8-C9 59°; C5-C8-C9-C10 -159°	5.2
5	C1-Si2-C5-N6 -60°; Si2-C5-N6-H21 64°; Si2-C5-O7-H23 -62°; Si2-C5-C8-C9 -173°; C5-C8-C9-C10 -145°; hydrogen bond N6-H···O11 2.23 Å	6.1

## C/C(=C/C(=O)O)c1ccc(Cl)cc1

conformer	shape	relative energy (kJ/mol)
1	C2-C3-C4-O5 2°; C3-C4-O6-H18 -179°; C1-C2-C7-C8 -118°	0.0
2	C2-C3-C4-O5 163°; C3-C4-O6-H18 -179°; C1-C2-C7-C8 115°	3.3
3	C2-C3-C4-O5 159°; C3-C4-O6-H18 3°; C1-C2-C7-C8 -62°	14.5

## C/C(=C\C(=O)O)c1ccc(Cl)cc1

conformer	shape	relative energy (kJ/mol)
1	C2-C3-C4-O5 5°; C3-C4-O6-H18 -179°; C1-C2-C7-C8 148°	0.0
2	C2-C3-C4-O5 -172°; C3-C4-O6-H18 179°; C1-C2-C7-C8 -33°	7.6
3	C2-C3-C4-O5 -11°; C3-C4-O6-H18 -2°; C1-C2-C7-C8 -145°	22.7
4	C2-C3-C4-O5 -134°; C3-C4-O6-H18 5°; C1-C2-C7-C8 146°	29.8

## C1C[C@@H]2C[C@@H]3SCC[C@@H]3[C@H]2C1

conformer	shape	relative energy (kJ/mol)
1	differs in other angles	0.0
2	differs in other angles	5.7